**Computed conformers of CC(=O)NC/C=C/C(C)(C)C (isolated molecules, atoms numbered as in the SMILES, hydrogens last, from a machine-learned potential, ±0.1 kcal/mol)**

| conformer | shape | energy above the lowest (kcal/mol) |
| --- | --- | --- |
| 1 | C1-C2-N4-C5 -176°; C2-N4-C5-C6 100°; N4-C5-C6-C7 118°; C6-C7-C8-C9 -122° | 0.00 |
| 2 | C1-C2-N4-C5 -178°; C2-N4-C5-C6 -138°; N4-C5-C6-C7 -118°; C6-C7-C8-C9 -122° | 0.05 |
| 3 | C1-C2-N4-C5 177°; C2-N4-C5-C6 -98°; N4-C5-C6-C7 7°; C6-C7-C8-C9 1° | 0.47 |
| 4 | C1-C2-N4-C5 175°; C2-N4-C5-C6 -83°; N4-C5-C6-C7 107°; C6-C7-C8-C9 -123° | 0.69 |
| 5 | C1-C2-N4-C5 -17°; C2-N4-C5-C6 -78°; N4-C5-C6-C7 2°; C6-C7-C8-C9 -121° | 1.63 |